## Calculated tautomers (gas phase, 298.15 K, ±2 kJ/mol)

| tautomer A | tautomer B | ΔH (A to B) (kJ/mol) | ΔG (A to B) (kJ/mol) | B at equilibrium (%) |
| --- | --- | --- | --- | --- |
| OC=C1N=c2ccc(Cl)cc2=N1 | O=Cc1nc2ccc(Cl)cc2[nH]1 | -98.3 | -99.1 | >99 |
| O=Cc1nc2cc(Cl)ccc2[nH]1 | O=Cc1nc2ccc(Cl)cc2[nH]1 | -1.0 | -0.9 | 59 |
| O=CC1N=c2ccc(Cl)cc2=N1 | O=Cc1nc2ccc(Cl)cc2[nH]1 | -150.6 | -148.1 | >99 |
| C=C(O)Nc1nncc(Cl)n1 | CC(=O)Nc1nncc(Cl)n1 | -72.0 | -73.7 | >99 |
| CC(=O)N=c1nncc(Cl)[nH]1 | CC(=O)Nc1nncc(Cl)n1 | -73.3 | -73.0 | >99 |
| CC(O)=Nc1nncc(Cl)n1 | CC(=O)Nc1nncc(Cl)n1 | -24.3 | -25.4 | >99 |
| CC(=O)N=c1nc(Cl)cn[nH]1 | CC(=O)Nc1nncc(Cl)n1 | -24.8 | -24.8 | >99 |
| CS(=O)(=O)c1csc(=S)[nH]1 | CS(=O)(=O)c1csc(S)n1 | 3.7 | 1.7 | 34 |
| COC(=O)c1cccc(N=C(O)CS(C)(=O)=O)c1 | COC(=O)c1cccc(NC(=O)CS(C)(=O)=O)c1 | -53.8 | -54.9 | >99 |
| COC(=O)c1cccc(NC(O)=CS(C)(=O)=O)c1 | COC(=O)c1cccc(NC(=O)CS(C)(=O)=O)c1 | -61.4 | -63.8 | >99 |